Proton affinity by substituent, calculated (isolated molecules, 298.15 K, from a machine-learned potential, ±2 kJ/mol):

substituent: molecule | product | proton affinity (kJ/mol)
cyano: N#CC(=O)C(=O)c1ccco1 | N#CC(=O)C(=[OH+])c1ccco1 | 812
H: O=CC(=O)c1ccco1 | O=CC(=[OH+])c1ccco1 | 843
dihydroxyboryl: O=C(B(O)O)C(=O)c1ccco1 | O=C(B(O)O)C(=[OH+])c1ccco1 | 867
cyclobutyl: O=C(C(=O)C1CCC1)c1ccco1 | O=C(C(=[OH+])c1ccco1)C1CCC1 | 869
cyclopropyl: O=C(C(=O)C1CC1)c1ccco1 | O=C(C(=[OH+])c1ccco1)C1CC1 | 870
4-methylphenyl: Cc1ccc(C(=O)C(=O)c2ccco2)cc1 | Cc1ccc(C(=O)C(=[OH+])c2ccco2)cc1 | 875

nitro: NCc1cncc([N+](=O)[O-])c1 | NCc1c[nH+]cc([N+](=O)[O-])c1 | 902
cyano: N#Cc1cncc(CN)c1 | N#Cc1c[nH+]cc(CN)c1 | 903
trifluoromethyl: NCc1cncc(C(F)(F)F)c1 | NCc1c[nH+]cc(C(F)(F)F)c1 | 921
fluoro: NCc1cncc(F)c1 | NCc1c[nH+]cc(F)c1 | 930
chloro: NCc1cncc(Cl)c1 | NCc1c[nH+]cc(Cl)c1 | 933
carboxy: NCc1cncc(C(=O)O)c1 | NCc1c[nH+]cc(C(=O)O)c1 | 939
acetyl: CC(=O)c1cncc(CN)c1 | CC(=O)c1c[nH+]cc(CN)c1 | 945
carbamoyl: NCc1cncc(C(N)=O)c1 | NCc1c[nH+]cc(C(N)=O)c1 | 946
methoxycarbonyl: COC(=O)c1cncc(CN)c1 | COC(=O)c1c[nH+]cc(CN)c1 | 950
hydroxy: NCc1cncc(O)c1 | NCc1c[nH+]cc(O)c1 | 955
acetoxy: CC(=O)Oc1cncc(CN)c1 | CC(=O)Oc1c[nH+]cc(CN)c1 | 958
vinyl: C=Cc1cncc(CN)c1 | C=Cc1c[nH+]cc(CN)c1 | 962
methylthio: CSc1cncc(CN)c1 | CSc1c[nH+]cc(CN)c1 | 962
methyl: Cc1cncc(CN)c1 | Cc1c[nH+]cc(CN)c1 | 968
cyclopropyl: NCc1cncc(C2CC2)c1 | NCc1c[nH+]cc(C2CC2)c1 | 971
acetamido: CC(=O)Nc1cncc(CN)c1 | CC(=O)Nc1c[nH+]cc(CN)c1 | 972
hydroxymethyl: NCc1cncc(CO)c1 | NCc1c[nH+]cc(CO)c1 | 974
amino: NCc1cncc(N)c1 | NCc1c[nH+]cc(N)c1 | 976
benzyl: NCc1cncc(Cc2ccccc2)c1 | NCc1c[nH+]cc(Cc2ccccc2)c1 | 978
dimethylamino: CN(C)c1cncc(CN)c1 | CN(C)c1c[nH+]cc(CN)c1 | 994